# Conformers (computed, isolated molecules, atoms numbered as in the SMILES, hydrogens last, ±0.1 kcal/mol)

## CN(O)[C@H]1[C@H](Br)C[C@@H]1Cl

conformer: shape | ΔE (kcal/mol)
1: C1-N2-O3-H13 -116°; C1-N2-C4-C5 -175° | 0.00
2: C1-N2-O3-H13 -126°; C1-N2-C4-C5 72° | 1.27
3: C1-N2-O3-H13 -121°; C1-N2-C4-C5 -34° | 3.87

## CN(O)[C@@H]1C[C@@H]([C@@H](O)c2ccco2)[C@@H](O[C@@H](O)c2cc[nH]c2)O1

1: C1-N2-O3-H27 -141°; C1-N2-C4-C5 -70°; C5-C6-C7-O8 45°; C6-C7-O8-H33 52°; C6-C7-C9-C10 -139°; hydrogen bond O8-H···O15 1.95 Å | 0.00
2: C1-N2-O3-H27 -121°; C1-N2-C4-C5 174°; C5-C6-C7-O8 52°; C6-C7-O8-H33 52°; C6-C7-C9-C10 16°; hydrogen bond O8-H···O15 1.92 Å; hydrogen bond O17-H···O23 2.01 Å | 2.64
3: C1-N2-O3-H27 -119°; C1-N2-C4-C5 70°; C5-C6-C7-O8 171°; C6-C7-O8-H33 80°; C6-C7-C9-C10 -23° | 4.23
4: C1-N2-O3-H27 115°; C1-N2-C4-C5 178°; C5-C6-C7-O8 -76°; C6-C7-O8-H33 91°; C6-C7-C9-C10 87° | 4.61
5: C1-N2-O3-H27 115°; C1-N2-C4-C5 178°; C5-C6-C7-O8 69°; C6-C7-O8-H33 65°; C6-C7-C9-C10 -16°; hydrogen bond O8-H···O15 2.10 Å; hydrogen bond O17-H···O23 1.95 Å | 5.02

## CN(O)[C@@H]1C[C@@H]([C@@H](O)c2ccco2)[C@@H](O[C@H](O)c2cc[nH]c2)O1

1: C1-N2-O3-H27 -120°; C1-N2-C4-C5 173°; C5-C6-C7-O8 53°; C6-C7-O8-H33 50°; C6-C7-C9-C10 119°; hydrogen bond O8-H···O15 1.93 Å; hydrogen bond O17-H···O23 2.13 Å | 0.00
2: C1-N2-O3-H27 169°; C1-N2-C4-C5 -75°; C5-C6-C7-O8 174°; C6-C7-O8-H33 -75°; C6-C7-C9-C10 125° | 3.22
3: C1-N2-O3-H27 171°; C1-N2-C4-C5 -77°; C5-C6-C7-O8 178°; C6-C7-O8-H33 71°; C6-C7-C9-C10 120°; hydrogen bond O17-H···O8 1.99 Å | 3.59
4: C1-N2-O3-H27 -138°; C1-N2-C4-C5 -70°; C5-C6-C7-O8 169°; C6-C7-O8-H33 80°; C6-C7-C9-C10 -23° | 3.79
5: C1-N2-O3-H27 120°; C1-N2-C4-C5 52°; C5-C6-C7-O8 169°; C6-C7-O8-H33 74°; C6-C7-C9-C10 118°; hydrogen bond O17-H···O8 2.03 Å | 4.00

## CN(O)[C@@H]1C[C@@H]([C@@H](O)c2ccco2)[C@H](O[C@@H](O)c2cc[nH]c2)O1

1: C1-N2-O3-H27 -65°; C1-N2-C4-C5 180°; C5-C6-C7-O8 176°; C6-C7-O8-H33 172°; C6-C7-C9-C10 130°; hydrogen bond O3-H···O17 1.96 Å | 0.00
2: C1-N2-O3-H27 158°; C1-N2-C4-C5 -70°; C5-C6-C7-O8 175°; C6-C7-O8-H33 74°; C6-C7-C9-C10 121°; hydrogen bond O3-H···O17 2.11 Å | 0.24
3: C1-N2-O3-H27 162°; C1-N2-C4-C5 -73°; C5-C6-C7-O8 -62°; C6-C7-O8-H33 171°; C6-C7-C9-C10 115°; hydrogen bond O3-H···O17 1.99 Å | 3.28
4: C1-N2-O3-H27 -124°; C1-N2-C4-C5 -177°; C5-C6-C7-O8 54°; C6-C7-O8-H33 174°; C6-C7-C9-C10 -106° | 4.23
5: C1-N2-O3-H27 65°; C1-N2-C4-C5 68°; C5-C6-C7-O8 57°; C6-C7-O8-H33 -177°; C6-C7-C9-C10 -108° | 5.21